Conformers of CS[C@@H](N)C(=O)NC[SiH3] (computed, gas phase, atoms numbered as in the SMILES, hydrogens last, ±0.1 kcal/mol)

| conformer | shape | ΔE (kcal/mol) |
| --- | --- | --- |
| 1 | C1-S2-C3-N4 -65°; S2-C3-N4-H14 86°; S2-C3-C5-O6 -96°; C3-C5-N7-C8 -175°; C5-N7-C8-Si9 -96° | 0.00 |
| 2 | C1-S2-C3-N4 166°; S2-C3-N4-H14 -53°; S2-C3-C5-O6 85°; C3-C5-N7-C8 169°; C5-N7-C8-Si9 -85° | 0.11 |
| 3 | C1-S2-C3-N4 165°; S2-C3-N4-H14 -53°; S2-C3-C5-O6 85°; C3-C5-N7-C8 173°; C5-N7-C8-Si9 133° | 0.45 |
| 4 | C1-S2-C3-N4 166°; S2-C3-N4-H14 -52°; S2-C3-C5-O6 85°; C3-C5-N7-C8 171°; C5-N7-C8-Si9 148° | 0.49 |
| 5 | C1-S2-C3-N4 -68°; S2-C3-N4-H14 -43°; S2-C3-C5-O6 74°; C3-C5-N7-C8 178°; C5-N7-C8-Si9 -105° | 0.66 |